One bond to hydrogen stretched or pressed, calculated positions (Å) and forces (eV/Å, ±0.009). Atoms in the order of the SMILES, hydrogens last

molecule	bond	relaxed length (Å)	length (Å)	force on H, away from its neighbour (eV/Å)	energy above the relaxed shape (eV)
N#CCCCCc1ccc(N)cc1	C3–H15	1.089	0.958	6.451	0.373
Nc1ccc(CCCBr)cc1	N1–H13	1.006	0.925	4.796	0.178
N#Cc1ccc(CO/C=C/C(F)F)cc1	C7–H19	1.093	1.312	-3.821	0.516
COC(CB(O)O)(OC)P(C)C	C11–H25	1.088	1.001	3.744	0.149
O=C(O)Cc1cccc(/C=C\c2ccccc2)c1	C16–H30	1.080	1.187	-2.787	0.166
CO/C(CN)=N/CC(F)F	N5–H17	1.011	1.113	-3.205	0.181

## N#CCCCCc1ccc(N)cc1

atom x y z Fx Fy Fz
N1 -1.815 -3.127 4.089 -0.011 0.022 -0.013
C2 -2.024 -2.309 3.300 0.065 -0.117 0.002
C3 -2.250 -1.263 2.300 3.501 -4.369 -2.554
C4 -0.937 -0.667 1.789 0.058 -0.100 -0.045
C5 -0.064 -1.693 1.084 0.011 0.005 0.039
C6 1.253 -1.101 0.579 0.035 0.002 0.004
C7 1.056 -0.013 -0.442 -0.021 -0.010 -0.032
C8 1.250 1.329 -0.129 0.017 0.022 0.018
C9 1.031 2.334 -1.065 0.007 -0.008 0.012
C10 0.609 2.017 -2.355 -0.023 0.024 -0.034
N11 0.328 3.024 -3.284 -0.015 -0.046 0.010
C12 0.410 0.673 -2.681 0.004 -0.019 0.035
C13 0.632 -0.319 -1.736 0.008 0.022 0.004
H14 -2.813 -1.701 1.474 0.064 -0.071 -0.041
H15 -2.802 -0.588 2.696 -3.682 4.587 2.650
H16 -0.390 -0.231 2.628 -0.001 0.006 0.008
H17 -1.178 0.148 1.105 -0.008 0.016 -0.005
H18 -0.617 -2.115 0.240 -0.005 -0.002 -0.013
H19 0.151 -2.519 1.767 -0.006 0.024 -0.018
H20 1.815 -0.702 1.428 -0.011 -0.009 -0.010
H21 1.858 -1.901 0.150 -0.004 0.003 0.006
H22 1.583 1.600 0.865 -0.005 -0.003 -0.012
H23 1.188 3.370 -0.794 0.000 0.000 0.002
H24 0.836 3.878 -3.129 0.020 0.032 0.008
H25 0.406 2.729 -4.243 0.001 -0.002 -0.008
H26 0.080 0.408 -3.677 0.001 0.002 -0.013
H27 0.478 -1.354 -2.016 0.000 -0.007 -0.002

## Nc1ccc(CCCBr)cc1

atom x y z Fx Fy Fz
N1 3.400 -0.445 -1.764 -1.806 4.289 0.037
C2 2.311 -0.279 -0.901 -0.017 0.080 -0.059
C3 1.955 0.990 -0.441 -0.031 0.002 0.029
C4 0.836 1.158 0.363 0.036 0.022 -0.016
C5 0.038 0.076 0.734 -0.018 -0.011 0.022
C6 -1.202 0.279 1.562 -0.012 0.000 -0.035
C7 -2.371 0.833 0.742 -0.006 0.003 0.008
C8 -2.764 -0.033 -0.434 0.013 0.000 0.000
Br9 -3.457 -1.767 0.138 0.001 -0.002 0.008
C10 0.401 -1.187 0.270 0.018 0.004 0.003
C11 1.520 -1.367 -0.535 0.001 -0.028 0.001
H12 4.109 0.262 -1.667 -0.060 0.051 -0.026
H13 3.772 -1.292 -1.743 1.886 -4.410 0.035
H14 2.559 1.845 -0.715 -0.002 0.001 -0.004
H15 0.584 2.152 0.713 0.001 -0.011 0.000
H16 -0.995 0.974 2.377 0.006 0.004 0.010
H17 -1.501 -0.667 2.014 0.004 -0.009 0.009
H18 -2.090 1.809 0.334 -0.001 -0.008 0.002
H19 -3.236 0.988 1.388 0.004 0.003 -0.007
H20 -3.562 0.410 -1.018 -0.008 0.004 0.000
H21 -1.917 -0.260 -1.074 -0.002 0.000 -0.006
H22 -0.202 -2.044 0.541 0.001 0.000 -0.004
H23 1.779 -2.359 -0.884 -0.006 0.013 -0.005

## N#Cc1ccc(CO/C=C/C(F)F)cc1

atom x y z Fx Fy Fz
N1 -4.268 3.289 -0.220 0.026 -0.031 0.001
C2 -3.518 2.413 -0.102 -0.022 0.033 -0.002
C3 -2.593 1.327 0.050 0.007 0.000 0.004
C4 -2.113 0.996 1.318 -0.002 -0.028 -0.039
C5 -1.217 -0.054 1.456 -0.041 0.018 0.002
C6 -0.801 -0.784 0.345 0.127 0.072 0.184
C7 0.132 -1.952 0.525 1.953 0.329 2.467
O8 0.972 -2.184 -0.599 -0.140 0.043 0.400
C9 1.983 -1.313 -0.785 0.064 0.109 -0.038
C10 2.267 -0.217 -0.077 -0.032 -0.050 0.002
C11 3.445 0.596 -0.447 0.038 0.007 -0.029
F12 3.072 1.872 -0.748 -0.008 0.002 0.002
F13 4.309 0.698 0.603 0.000 -0.006 0.006
C14 -1.285 -0.447 -0.918 0.038 -0.030 0.001
C15 -2.175 0.606 -1.070 -0.010 -0.009 0.021
H16 -2.435 1.564 2.177 -0.003 0.006 0.016
H17 -0.836 -0.304 2.437 0.021 -0.002 -0.010
H18 -0.440 -2.873 0.633 0.140 0.025 0.153
H19 0.866 -1.792 1.601 -2.155 -0.487 -3.118
H20 2.589 -1.611 -1.629 0.002 -0.008 -0.007
H21 1.676 0.136 0.754 -0.004 0.007 -0.002
H22 3.996 0.198 -1.298 -0.001 -0.001 0.004
H23 -0.954 -1.005 -1.782 -0.001 0.002 -0.008
H24 -2.549 0.873 -2.047 0.004 -0.001 -0.005

## COC(CB(O)O)(OC)P(C)C

atom x y z Fx Fy Fz
C1 1.197 0.633 2.284 0.027 0.016 -0.015
O2 0.934 -0.252 1.204 0.008 -0.034 0.009
C3 0.146 0.273 0.166 -0.001 -0.009 -0.040
C4 -1.166 0.885 0.642 -0.005 0.005 0.001
B5 -2.106 1.416 -0.519 -0.011 -0.012 0.028
O6 -3.439 1.140 -0.453 0.002 0.002 -0.010
O7 -1.635 2.178 -1.539 0.011 0.010 -0.019
O8 0.826 1.358 -0.470 -0.010 0.013 0.003
C9 2.058 1.024 -1.088 -0.005 -0.002 0.013
P10 -0.212 -1.125 -1.063 -0.030 0.032 -0.041
C11 1.253 -2.217 -0.865 -0.792 0.448 -3.431
C12 -1.383 -2.104 -0.040 -0.017 0.009 -0.023
H13 1.984 0.169 2.869 -0.003 -0.002 -0.003
H14 0.316 0.768 2.911 -0.012 -0.003 0.009
H15 1.536 1.605 1.923 0.000 -0.004 0.004
H16 -0.912 1.756 1.254 -0.001 0.000 0.003
H17 -1.690 0.181 1.285 -0.001 -0.003 -0.001
H18 -3.910 1.533 -1.191 -0.001 0.001 0.006
H19 -0.672 2.222 -1.485 0.000 0.001 -0.002
H20 2.694 0.461 -0.405 0.004 -0.001 -0.006
H21 2.540 1.963 -1.344 0.003 0.007 -0.001
H22 1.893 0.446 -1.999 0.003 -0.009 -0.006
H23 1.000 -3.176 -1.319 -0.006 0.039 -0.058
H24 2.118 -1.817 -1.389 -0.012 0.009 -0.068
H25 1.482 -2.355 0.100 0.835 -0.496 3.616
H26 -2.360 -1.625 -0.009 0.016 -0.008 0.000
H27 -1.500 -3.077 -0.517 -0.003 0.001 0.004
H28 -1.009 -2.248 0.973 0.004 -0.012 0.027

## O=C(O)Cc1cccc(/C=C\c2ccccc2)c1

atom x y z Fx Fy Fz
O1 -0.555 2.573 1.902 -0.023 -0.020 -0.006
C2 -1.250 1.621 1.664 0.042 0.012 0.017
O3 -1.080 0.419 2.251 0.004 0.014 0.003
C4 -2.362 1.584 0.645 -0.027 0.023 0.005
C5 -1.794 1.133 -0.682 0.024 -0.023 -0.010
C6 -1.843 1.960 -1.802 -0.020 0.023 -0.008
C7 -1.280 1.543 -3.004 0.002 -0.018 0.031
C8 -0.630 0.318 -3.085 0.009 0.008 -0.048
C9 -0.540 -0.507 -1.962 -0.027 0.021 0.034
C10 0.209 -1.773 -2.015 0.028 -0.016 0.025
C11 1.028 -2.246 -1.060 -0.024 0.007 -0.036
C12 1.431 -1.564 0.186 0.003 -0.008 0.027
C13 1.474 -2.279 1.385 -0.002 -0.056 0.002
C14 1.853 -1.659 2.571 -0.016 0.012 -0.031
C15 2.213 -0.315 2.572 0.038 0.105 -0.007
C16 2.195 0.403 1.377 0.663 2.487 0.001
C17 1.809 -0.217 0.196 0.031 0.102 -0.023
C18 -1.162 -0.104 -0.780 0.014 0.012 -0.045
H19 -0.251 0.460 2.749 -0.009 -0.001 -0.006
H20 -3.136 0.898 0.984 -0.007 -0.008 0.004
H21 -2.776 2.585 0.558 0.006 -0.011 0.001
H22 -2.324 2.926 -1.734 0.010 -0.009 -0.003
H23 -1.335 2.184 -3.873 0.003 0.003 -0.014
H24 -0.171 0.008 -4.016 -0.009 0.004 0.024
H25 0.079 -2.374 -2.908 -0.001 -0.005 -0.006
H26 1.454 -3.232 -1.212 0.005 0.001 0.006
H27 1.198 -3.326 1.388 0.006 0.037 0.000
H28 1.872 -2.226 3.491 0.007 0.000 0.003
H29 2.523 0.165 3.489 0.002 0.005 0.017
H30 2.502 1.550 1.367 -0.724 -2.691 0.026
H31 1.798 0.344 -0.728 -0.002 0.000 -0.006
H32 -1.122 -0.751 0.083 -0.004 -0.010 0.021

## CO/C(CN)=N/CC(F)F

atom x y z Fx Fy Fz
C1 2.599 -0.984 -0.588 0.004 -0.012 -0.005
O2 1.250 -1.383 -0.823 -0.002 -0.003 -0.004
C3 0.305 -0.527 -0.388 -0.005 -0.002 -0.017
C4 -1.073 -1.054 -0.708 0.069 -0.073 -0.050
N5 -1.658 -0.272 -1.798 1.639 -0.209 -2.497
N6 0.633 0.558 0.180 -0.009 -0.005 0.004
C7 -0.420 1.442 0.636 0.023 0.015 0.000
C8 -0.517 1.353 2.137 -0.030 0.014 -0.010
F9 -1.004 0.133 2.500 -0.003 -0.016 0.004
F10 -1.399 2.280 2.595 0.001 0.008 -0.002
H11 2.787 -0.898 0.479 0.002 0.005 0.014
H12 2.799 -0.023 -1.056 0.004 0.012 -0.011
H13 3.212 -1.764 -1.026 -0.005 -0.001 0.003
H14 -0.976 -2.120 -0.921 0.004 0.006 0.014
H15 -1.703 -0.942 0.174 -0.014 0.014 -0.022
H16 -2.596 -0.600 -1.989 0.051 -0.063 -0.112
H17 -1.070 -0.423 -2.731 -1.739 0.327 2.675
H18 -1.403 1.245 0.207 0.000 0.000 0.004
H19 -0.143 2.467 0.389 -0.007 -0.014 0.002
H20 0.434 1.495 2.645 0.020 -0.001 0.009